## Geometry (calculated, gas phase, Å, at the energy minimum)

44
C14H21BrClF2NO4
N 0.65 1.83 -1.23
O -0.22 1.88 2.72
C 0.63 -0.17 0.36
H 2.30 0.20 1.70
H 0.15 1.24 3.35
Br 2.37 -2.36 1.34
C -1.05 1.19 1.88
C 1.81 0.69 0.86
H 2.36 2.97 -1.00
H -1.39 -0.69 0.93
O -0.93 1.80 -3.48
H -0.79 -0.26 -3.50
C -0.22 -1.00 2.64
F -2.00 1.28 -0.89
H 3.06 0.03 -0.77
H 3.71 1.40 0.11
H 1.44 1.63 1.25
F -1.76 -0.86 -1.22
Cl -2.66 0.87 2.69
H 0.00 -2.13 -1.60
O 0.40 -0.57 3.60
H 2.46 1.76 -2.27
H -0.25 2.09 -2.85
H -3.44 1.15 -3.00
H -2.89 0.54 -4.56
H 0.79 -0.12 -1.78
O -0.71 -2.23 2.58
H 1.12 -3.43 -0.92
H 0.63 -3.15 3.87
C -1.39 0.54 -3.05
H -0.90 -4.00 3.52
C 1.09 -1.61 0.12
C 2.79 0.97 -0.27
C -2.83 0.39 -3.48
H -3.22 -0.59 -3.24
C -0.55 -0.19 1.40
H -0.88 -2.59 4.62
H -1.31 1.83 1.05
C -0.44 -3.04 3.73
C 0.22 0.45 -1.05
C -1.23 0.36 -1.54
C 2.12 1.94 -1.25
H 0.26 2.41 -0.50
C 0.72 -2.43 -0.86

Structure: C=C(Br)[C@@]1([C@@H](C(=O)OC)[C@H](O)Cl)CCCN[C@@H]1C(F)(F)[C@@H](C)O

44
C14H21BrClF2NO4
H -5.13 -1.42 0.11
F 2.10 0.45 2.17
H 3.48 -2.29 2.39
O -3.34 -0.71 0.88
C -1.02 1.36 1.00
C 4.03 -1.51 1.86
H -0.19 3.19 -1.15
O -0.77 -1.92 -2.17
H 2.72 -2.81 0.21
H 4.25 -0.71 2.56
C -1.78 2.44 0.80
Br -0.85 0.82 2.82
H -1.73 1.26 -1.62
H 4.96 -1.93 1.48
O 2.96 -2.01 -0.27
H -2.22 2.97 1.63
C -0.66 1.08 -1.47
C 0.14 2.35 -1.77
H -0.03 2.63 -2.81
H 0.49 -2.20 -0.65
H -1.68 -1.62 -2.29
C 1.62 2.12 -1.52
H 3.73 -0.20 0.16
C -1.14 -0.93 0.06
H 2.02 1.42 -2.26
H -1.04 -1.26 1.08
F 1.13 -1.44 1.66
C 3.21 -1.00 0.69
Cl -1.32 -3.61 -0.21
C 1.87 -0.41 1.14
H -1.98 2.80 -0.20
H -0.38 0.33 -2.20
N 1.87 1.54 -0.20
C -2.62 -0.81 -0.23
C -4.76 -0.57 0.68
C 1.14 0.30 -0.01
C -0.57 -2.05 -0.82
O -3.11 -0.81 -1.34
H 1.63 2.20 0.53
H -4.97 0.35 0.14
H -5.18 -0.55 1.67
H 1.38 -0.32 -0.88
C -0.42 0.46 -0.07
H 2.18 3.05 -1.60

Structure: C=C(Br)[C@@]1([C@@H](C(=O)OC)[C@H](O)Cl)CCCN[C@H]1C(F)(F)[C@@H](C)O